## Bond lengths and angles, calculated (gas phase, atoms numbered as in the SMILES, hydrogens last)

### N#CC(=S)Cc1ccccc1

bond	length (Å)
N1#C2	1.159
C2-C3	1.441
C3=S4	1.620
C3-C5	1.508
C5-C6	1.511
C6:C7	1.393
C7:C8	1.391
C8:C9	1.390
C9:C10	1.391
C10:C11	1.389
C11:C6	1.394

angle	value (degrees)
N1-C2-C3	177.9
C2-C3-S4	120.0
C2-C3-C5	114.8
S4-C3-C5	125.2
C3-C5-C6	110.0
C5-C6-C7	120.9
C5-C6-C11	119.7
C7-C6-C11	119.4
C6-C7-C8	120.3
C7-C8-C9	120.1
C8-C9-C10	119.9
C9-C10-C11	120.0
C10-C11-C6	120.3

### N#CCC(=S)CCF

bond	length (Å)
N1#C2	1.156
C2-C3	1.464
C3-C4	1.516
C4=S5	1.617
C4-C6	1.507
C6-C7	1.517
C7-F8	1.390

angle	value (degrees)
N1-C2-C3	178.4
C2-C3-C4	111.4
C3-C4-S5	121.4
C3-C4-C6	115.9
S5-C4-C6	122.5
C4-C6-C7	110.8
C6-C7-F8	109.7